Computed effects of one substituent (isolated molecules):

Length of the C#C bond

substituent  molecule              length of the C#C bond (Å)
acetamido    CC(=O)CC#CCNC(C)=O    1.204
carboxy      CC(=O)CC#CCC(=O)O     1.204
carbamoyl    CC(=O)CC#CCC(N)=O     1.205
chloro       CC(=O)CC#CCCl         1.205
fluoro       CC(=O)CC#CCF          1.206
bromo        CC(=O)CC#CCBr         1.206
mercapto     CC(=O)CC#CCS          1.206
benzyl       CC(=O)CC#CCCc1ccccc1  1.206
methoxy      COCC#CCC(C)=O         1.207
cyclopropyl  CC(=O)CC#CCC1CC1      1.207
methyl       CCC#CCC(C)=O          1.207
ethyl        CCCC#CCC(C)=O         1.207

Length of the C-C bond

substituent      molecule         length of the C-C bond (Å)
methoxy          COCCO            1.507
bromo            OCCBr            1.510
propargyl        C#CCCCO          1.511
amino            NCCO             1.515
dimethylamino    CN(C)CCO         1.518
methylsulfonyl   CS(=O)(=O)CCO    1.525
4-aminophenyl    Nc1ccc(CCO)cc1   1.525
4-methoxyphenyl  COc1ccc(CCO)cc1  1.525
4-methylphenyl   Cc1ccc(CCO)cc1   1.526
isopropenyl      C=C(C)CCO        1.526
ethynyl          C#CCCO           1.527
4-pyridyl        OCCc1ccncc1      1.527

Length of the C:C bond

substituent       molecule                length of the C:C bond (Å)
trifluoromethoxy  FC(F)(F)Oc1cnn[nH]1     1.366
nitro             O=[N+]([O-])c1cnn[nH]1  1.368
trifluoromethyl   FC(F)(F)c1cnn[nH]1      1.369
phenoxy           c1ccc(Oc2cnn[nH]2)cc1   1.370
cyanomethyl       N#CCc1cnn[nH]1          1.371
fluoromethyl      FCc1cnn[nH]1            1.371
ethyl             CCc1cnn[nH]1            1.372
methylsulfonyl    CS(=O)(=O)c1cnn[nH]1    1.373
methylthio        CSc1cnn[nH]1            1.376
4-aminophenyl     Nc1ccc(-c2cnn[nH]2)cc1  1.377
formyl            O=Cc1cnn[nH]1           1.377
trimethylsilyl    C[Si](C)(C)c1cnn[nH]1   1.380